Isomers of C11H13FNOP (calculated, isolated molecules, 298.15 K, machine-learned potential, ±0.03 eV):

isomer: relative enthalpy (eV)
CCc1c(P(C)C)cc2conc2c1F: 1.618
CP(C)C[C@@](O)(C#N)c1ccc(F)cc1: 0.229
CP(C)[C@@H]1C(=O)N[C@H]1c1ccc(F)cc1: 0.000